## Calculated conformers (isolated molecules, atoms numbered as in the SMILES, hydrogens last, machine-learned potential, ±0.1 kcal/mol)

### c1ccc(O[C@H]2CCCCOc3ccccc32)cc1

conformer: shape, ΔE (kcal/mol)
1: C3-C4-O5-C6 1°; C4-O5-C6-C7 164°, 0.00
2: C3-C4-O5-C6 -178°; C4-O5-C6-C7 78°, 1.60
3: C3-C4-O5-C6 -174°; C4-O5-C6-C7 75°, 4.21

### O/N=C/c1nc(C(F)F)ncc1F

1: H14-O1-N2-C3 -180°; N2-C3-C4-N5 -179°; N5-C6-C7-F8 -59°, 0.00
2: H14-O1-N2-C3 180°; N2-C3-C4-N5 179°; N5-C6-C7-F8 122°, 0.18
3: H14-O1-N2-C3 180°; N2-C3-C4-N5 0°; N5-C6-C7-F8 121°, 1.21
4: H14-O1-N2-C3 -180°; N2-C3-C4-N5 -2°; N5-C6-C7-F8 -59°, 1.56

### C#Cc1cc(S)cnc1[C@H](C)Oc1ccc2ccncc2c1

1: C4-C5-S6-H25 176°; N8-C9-C10-C11 -106°; C9-C10-O12-C13 -66°; C10-O12-C13-C14 177°, 0.00
2: C4-C5-S6-H25 -4°; N8-C9-C10-C11 -104°; C9-C10-O12-C13 -65°; C10-O12-C13-C14 174°, 0.28
3: C4-C5-S6-H25 -10°; N8-C9-C10-C11 70°; C9-C10-O12-C13 -66°; C10-O12-C13-C14 171°, 0.45
4: C4-C5-S6-H25 -13°; N8-C9-C10-C11 7°; C9-C10-O12-C13 -147°; C10-O12-C13-C14 171°, 1.64

### CN(C)c1ccc(-c2ccccc2)s1

1: C1-N2-C4-C5 -150°; C6-C7-C8-C9 21°, 0.00
2: C1-N2-C4-C5 13°; C6-C7-C8-C9 -154°, 0.04